**Conformers, computed (isolated molecules, atoms numbered as in the SMILES, hydrogens last, ±0.4 kJ/mol)**

O=C/C=C/CCl:

conformer  shape                                 ΔE (kJ/mol)
1          O1-C2-C3-C4 179°; C3-C4-C5-Cl6 -121°  0.0
2          O1-C2-C3-C4 180°; C3-C4-C5-Cl6 0°     1.0
3          O1-C2-C3-C4 0°; C3-C4-C5-Cl6 -1°      6.5
4          O1-C2-C3-C4 -3°; C3-C4-C5-Cl6 119°    8.3

O=C/C=C\CCl:

conformer  shape                                ΔE (kJ/mol)
1          O1-C2-C3-C4 15°; C3-C4-C5-Cl6 144°   0.0
2          O1-C2-C3-C4 178°; C3-C4-C5-Cl6 120°  0.1

Cc1c(C(=O)CF)cnc(C(N)=O)c1C(F)(F)F:

conformer  shape                                                                                                 ΔE (kJ/mol)
1          C2-C3-C4-O5 31°; C3-C4-C6-F7 29°; N9-C10-C11-N12 40°; C10-C11-N12-H25 -17°; C10-C14-C15-F16 24°       0.0
2          C2-C3-C4-O5 133°; C3-C4-C6-F7 -12°; N9-C10-C11-N12 -40°; C10-C11-N12-H25 167°; C10-C14-C15-F16 -145°  1.6
3          C2-C3-C4-O5 -122°; C3-C4-C6-F7 4°; N9-C10-C11-N12 -39°; C10-C11-N12-H25 17°; C10-C14-C15-F16 -141°    5.2

N[C@@H]1N[C@@H]1C1CCC1:

conformer  shape                                ΔE (kJ/mol)
1          H9-N1-C2-N3 -80°; N3-C4-C5-C6 -26°   0.0
2          H9-N1-C2-N3 -80°; N3-C4-C5-C6 92°    1.2
3          H9-N1-C2-N3 -92°; N3-C4-C5-C6 -169°  4.2
4          H9-N1-C2-N3 20°; N3-C4-C5-C6 92°     4.3
5          H9-N1-C2-N3 25°; N3-C4-C5-C6 -28°    5.4

N[C@@H]1N[C@H]1C1CCC1:

conformer  shape                               ΔE (kJ/mol)
1          H9-N1-C2-N3 146°; N3-C4-C5-C6 -68°  0.0
2          H9-N1-C2-N3 -91°; N3-C4-C5-C6 169°  2.6
3          H9-N1-C2-N3 46°; N3-C4-C5-C6 -66°   3.7
4          H9-N1-C2-N3 148°; N3-C4-C5-C6 -74°  4.5
5          H9-N1-C2-N3 151°; N3-C4-C5-C6 173°  5.7

CC(C)(C)c1cocc1O:

conformer  shape                                ΔE (kJ/mol)
1          C1-C2-C5-C6 120°; C8-C9-O10-H22 -1°  0.0
2          C1-C2-C5-C6 0°; C8-C9-O10-H22 -179°  5.7
3          C1-C2-C5-C6 180°; C8-C9-O10-H22 1°   14.0